## Computed reaction energies (isolated molecules, 298.15 K, from a machine-learned potential, ±0.6 kcal/mol)

reaction: type, reaction enthalpy (kcal/mol)
CC(Cl)C(C=O)C1CCC1 ⇌ C=CC(C=O)C1CCC1 + Cl: reverse of the addition of hydrogen chloride to the C=C bond, 16.6
CC(O)C(C=O)C1CCC1 ⇌ C=CC(C=O)C1CCC1 + O: reverse of the addition of water to the C=C bond, 12.6
O=CC(C1CC=CCC1)C1CCC1 ⇌ C=CC(C=O)C1CCC1 + C=CC=C: reverse of the Diels-Alder reaction with 1,3-butadiene, 38.7
O=CC(C(Br)CBr)C1CCC1 ⇌ C=CC(C=O)C1CCC1 + BrBr: reverse of the addition of bromine to the C=C bond, 28.6
C=CC(C(O)C#N)C1CCC1 ⇌ C=CC(C=O)C1CCC1 + C#N: reverse of the addition of hydrogen cyanide to the carbonyl group, 13.1
C=CCC=O + CC1CCC1 ⇌ C=CC(C=O)C1CCC1 + C: reverse of the exchange of groups with methane, -4.9
O=CC(CCO)C1CCC1 ⇌ C=CC(C=O)C1CCC1 + O: reverse of the addition of water to the C=C bond, 9.1
C=CC(CO)C1CCC1 ⇌ C=CC(C=O)C1CCC1 + [H][H]: reverse of the hydrogenation of the C=O bond, 18.4
CCC(C=O)C=O ⇌ C=CC(C=O)C=O + [H][H]: reverse of the hydrogenation of the C=C bond, 31.7
CC(O)C(C=O)C=O ⇌ C=CC(C=O)C=O + O: reverse of the addition of water to the C=C bond, 15.0
O=CC(C=O)CCBr ⇌ C=CC(C=O)C=O + Br: reverse of the addition of hydrogen bromide to the C=C bond, 18.7
C=CC(C=O)C(O)C#N ⇌ C=CC(C=O)C=O + C#N: reverse of the addition of hydrogen cyanide to the carbonyl group, 16.4
C=CC(C=O)C=NC + O ⇌ C=CC(C=O)C=O + CN: reverse of the imine formation with methylamine, 6.2
C=CC(C=O)C=NO + O ⇌ C=CC(C=O)C=O + NO: reverse of the oxime formation, 14.0
C=CC(Cl)(C=O)C=O + Cl ⇌ C=CC(C=O)C=O + ClCl: reverse of the chlorination of a saturated carbon, 27.9
CC(Cl)C(C=O)C=O ⇌ C=CC(C=O)C=O + Cl: reverse of the addition of hydrogen chloride to the C=C bond, 17.5
C=CC(C=O)CC(C)(O)C#N ⇌ C=CC(C=O)CC(C)=O + C#N: reverse of the addition of hydrogen cyanide to the carbonyl group, 10.6
C=CC(CC(C)=O)C(O)OC ⇌ C=CC(C=O)CC(C)=O + CO: reverse of the addition of methanol to the carbonyl group, 13.2
CC(=O)CC(C=O)C(C)Cl ⇌ C=CC(C=O)CC(C)=O + Cl: reverse of the addition of hydrogen chloride to the C=C bond, 16.9
C=CC(C=O)CC + CC=O ⇌ C=CC(C=O)CC(C)=O + C: reverse of the exchange of groups with methane, -10.9
CC(=O)CC(C=O)C(Br)CBr ⇌ C=CC(C=O)CC(C)=O + BrBr: reverse of the addition of bromine to the C=C bond, 27.2
C=CC(C=NO)CC(C)=O + O ⇌ C=CC(C=O)CC(C)=O + NO: reverse of the oxime formation, 12.1
CC(=O)CC(C=O)C(C)O ⇌ C=CC(C=O)CC(C)=O + O: reverse of the addition of water to the C=C bond, 13.5
C=CC(C=O)CC(C)=NO + O ⇌ C=CC(C=O)CC(C)=O + NO: reverse of the oxime formation, 9.5
C=CC(C=NC)N(C)C + O ⇌ C=CC(C=O)N(C)C + CN: reverse of the imine formation with methylamine, 5.5
C=CC(Cl)(C=O)N(C)C + Cl ⇌ C=CC(C=O)N(C)C + ClCl: reverse of the chlorination of a saturated carbon, 33.4
C=CC(C(O)OC)N(C)C ⇌ C=CC(C=O)N(C)C + CO: reverse of the addition of methanol to the carbonyl group, 13.4
CN(C)C(C=O)C1CC=CCC1 ⇌ C=CC(C=O)N(C)C + C=CC=C: reverse of the Diels-Alder reaction with 1,3-butadiene, 37.5
C=CC(CO)N(C)C ⇌ C=CC(C=O)N(C)C + [H][H]: reverse of the hydrogenation of the C=O bond, 19.8
CC(O)C(C=O)N(C)C ⇌ C=CC(C=O)N(C)C + O: reverse of the addition of water to the C=C bond, 12.5
C=CCN(C)C + CC=O ⇌ C=CC(C=O)N(C)C + C: reverse of the exchange of groups with methane, -2.1
C=CC(C=NO)N(C)C + O ⇌ C=CC(C=O)N(C)C + NO: reverse of the oxime formation, 13.4
CC(=O)NC(C=O)C(C)Br ⇌ C=CC(C=O)NC(C)=O + Br: reverse of the addition of hydrogen bromide to the C=C bond, 20.4
CCC(C=O)NC(C)=O ⇌ C=CC(C=O)NC(C)=O + [H][H]: reverse of the hydrogenation of the C=C bond, 32.3
C=CC(NC(C)=O)C(O)OC ⇌ C=CC(C=O)NC(C)=O + CO: reverse of the addition of methanol to the carbonyl group, 14.1
C=CC(NC(C)=O)C(O)O ⇌ C=CC(C=O)NC(C)=O + O: reverse of the hydration of the carbonyl group, 9.5
CC(=O)NC(C=O)CCO ⇌ C=CC(C=O)NC(C)=O + O: reverse of the addition of water to the C=C bond, 12.5
CC(=O)NC(C=O)CCCl ⇌ C=CC(C=O)NC(C)=O + Cl: reverse of the addition of hydrogen chloride to the C=C bond, 16.2
C=CC + CC(=O)NCC=O ⇌ C=CC(C=O)NC(C)=O + C: reverse of the exchange of groups with methane, -3.2
CC(=O)NC(C=O)C1CC=CCC1 ⇌ C=CC(C=O)NC(C)=O + C=CC=C: reverse of the Diels-Alder reaction with 1,3-butadiene, 41.3
CC(Cl)C(C=O)S(C)(=O)=O ⇌ C=CC(C=O)S(C)(=O)=O + Cl: reverse of the addition of hydrogen chloride to the C=C bond, 15.3
C=CC(C(O)O)S(C)(=O)=O ⇌ C=CC(C=O)S(C)(=O)=O + O: reverse of the hydration of the carbonyl group, 11.7
CC(O)C(C=O)S(C)(=O)=O ⇌ C=CC(C=O)S(C)(=O)=O + O: reverse of the addition of water to the C=C bond, 13.9
CS(=O)(=O)C(C=O)CCBr ⇌ C=CC(C=O)S(C)(=O)=O + Br: reverse of the addition of hydrogen bromide to the C=C bond, 17.7
CS(=O)(=O)C(C=O)C1CC=CCC1 ⇌ C=CC(C=O)S(C)(=O)=O + C=CC=C: reverse of the Diels-Alder reaction with 1,3-butadiene, 39.5
C=CC + CS(=O)(=O)CC=O ⇌ C=CC(C=O)S(C)(=O)=O + C: reverse of the exchange of groups with methane, -3.5
C=CC(C(O)C#N)S(C)(=O)=O ⇌ C=CC(C=O)S(C)(=O)=O + C#N: reverse of the addition of hydrogen cyanide to the carbonyl group, 15.9
C=CC(C=NO)S(C)(=O)=O + O ⇌ C=CC(C=O)S(C)(=O)=O + NO: reverse of the oxime formation, 13.9